Isomers of C14H15NOS (calculated, isolated molecules, 298.15 K, ±1.1 kJ/mol)

isomer: relative enthalpy (kJ/mol)
C=C[C@H](COC)S/C=C/c1ccc(C#N)cc1: 0.0
C=C[C@H](COC)S/C=C\c1ccc(C#N)cc1: 2.1